Geometry and vibrations (calculated, gas phase, Å, at the energy minimum):

**CN(C)[C@H]1CC[C@H]2[C@@H](OC(=O)c3cncc(Br)c3)N[C@@]2(CN)N1, C15H22BrN5O2**

Vibrational wavenumbers, cm⁻¹: 13, 22, 33, 49, 64, 84, 90, 121, 134, 161, 176, 185, 204, 206, 227, 236, 252, 262, 293, 303, 316, 345, 347, 364, 387, 405, 436, 455, 456, 467, 490, 504, 510, 565, 626, 647, 657, 703, 712, 761, 769, 783, 806, 858, 871, 880, 894, 925, 926, 938, 961, 973, 982, 992, 1006, 1032, 1038, 1047, 1065, 1069, 1084, 1098, 1103, 1115, 1118, 1126, 1133, 1138, 1152, 1183, 1190, 1202, 1220, 1240, 1247, 1250, 1274, 1288, 1297, 1311, 1312, 1333, 1338, 1342, 1348, 1364, 1385, 1395, 1402, 1412, 1432, 1439, 1457, 1459, 1466, 1475, 1490, 1496, 1503, 1509, 1511, 1513, 1523, 1601, 1629, 1642, 1771, 2896, 2932, 2938, 2993, 3041, 3052, 3062, 3078, 3087, 3092, 3095, 3097, 3108, 3145, 3163, 3189, 3202, 3222, 3506, 3507, 3536, 3600
Zero-point energy: 986.6 kJ/mol
Entropy at 298.15 K (vibrations below 60 cm^-1 counted as 60): 648.7 J/(mol K)
Rotational constants (GHz): 0.348, 0.084, 0.079

45
C15H22BrN5O2
O -2.107 0.900 -0.695
C -2.975 1.194 0.278
C 1.486 -0.238 1.487
H -2.556 -1.096 -0.773
H 3.816 -0.395 2.400
C -1.668 -0.469 -0.710
C -2.796 3.540 -0.626
H -4.753 2.378 1.871
H 1.403 -0.734 2.455
H 0.305 -4.239 -2.619
C 0.106 0.236 1.019
C -4.311 3.079 1.177
H -0.452 0.662 1.852
O -3.388 0.394 1.083
H 4.092 -2.907 -0.267
H 5.292 -1.639 -0.584
H 1.622 -0.130 -1.182
H -4.506 6.247 0.470
H 4.079 -2.121 2.081
C 4.225 -1.854 -0.562
C 0.159 -1.464 -0.819
C 0.006 -2.958 -1.046
H 2.128 0.634 1.620
N -0.667 -0.660 -1.735
H 1.362 -2.995 -2.546
C -0.664 -0.898 0.371
H -0.947 -1.143 -2.580
C 2.154 -1.192 0.469
N 1.563 -1.091 -0.863
N 0.391 -3.252 -2.421
N 3.585 -0.943 0.379
H -1.042 -3.232 -0.908
C -3.361 2.631 0.262
H -1.036 -1.620 1.094
Br -2.499 6.163 -1.693
H 0.590 -3.498 -0.291
C -3.217 4.856 -0.542
C -4.173 5.220 0.401
H -2.057 3.226 -1.348
H 3.813 -1.718 -1.555
H 0.232 1.032 0.284
N -4.716 4.347 1.250
H 1.982 -2.232 0.798
H 5.284 -0.919 1.582
C 4.216 -1.103 1.681

**O=C[C@H](/C=C/Oc1ccccc1)C1CCC1, C14H16O2**

Vibrational wavenumbers, cm⁻¹: 18, 37, 44, 54, 62, 80, 124, 179, 186, 236, 252, 280, 326, 365, 417, 421, 458, 494, 509, 564, 618, 631, 655, 704, 768, 784, 792, 826, 839, 860, 910, 911, 937, 956, 960, 968, 982, 1000, 1003, 1017, 1035, 1044, 1084, 1099, 1116, 1130, 1147, 1171, 1181, 1190, 1206, 1224, 1246, 1258, 1263, 1270, 1273, 1290, 1293, 1319, 1330, 1354, 1366, 1388, 1419, 1483, 1491, 1492, 1518, 1530, 1640, 1648, 1725, 1778, 2898, 3034, 3057, 3059, 3063, 3071, 3119, 3124, 3137, 3159, 3163, 3186, 3193, 3204, 3209, 3214
Zero-point energy: 700.5 kJ/mol
Entropy at 298.15 K (vibrations below 60 cm^-1 counted as 60): 526.3 J/(mol K)
Rotational constants (GHz): 1.191, 0.201, 0.180

32
C14H16O2
H 1.508 -1.807 -4.786
H 1.221 4.379 4.318
C -1.838 -2.289 -0.794
H 1.490 -0.623 -2.582
C 0.646 1.054 4.567
H -1.751 0.554 -0.670
H -2.846 -1.874 -0.992
H 0.536 3.912 1.975
C 0.227 1.831 2.337
C 0.564 -1.440 -4.391
H 0.849 -0.133 0.816
H -0.050 -0.206 2.966
H 0.372 -3.089 -2.959
O -1.710 -3.416 -0.382
C -0.031 0.415 0.497
H 1.296 2.537 5.975
C 0.953 3.374 4.024
C 0.613 -0.449 -3.207
H 0.225 -1.843 -0.758
H 0.530 0.615 -3.414
H 0.666 0.246 5.285
C 0.572 3.125 2.714
H -1.084 -2.946 -3.960
C 0.253 0.790 3.257
C -0.617 -1.175 -2.619
H -1.535 -0.701 -2.979
C 0.997 2.339 4.956
H -0.035 -1.045 -5.210
C -0.266 -2.393 -3.503
C -0.691 -1.359 -1.106
C -0.888 -0.049 -0.408
O -0.174 1.664 1.034

**CC(=O)N[C@H]1CCC[C@H](C(C)C)N1, C10H20N2O**

Vibrational wavenumbers, cm⁻¹: 42, 46, 59, 66, 95, 162, 194, 200, 224, 239, 262, 282, 316, 373, 391, 396, 441, 453, 497, 526, 574, 626, 633, 725, 808, 835, 854, 876, 900, 928, 937, 954, 976, 986, 1006, 1029, 1052, 1060, 1068, 1076, 1122, 1146, 1164, 1176, 1210, 1224, 1241, 1268, 1301, 1320, 1349, 1354, 1364, 1373, 1388, 1390, 1398, 1408, 1410, 1427, 1429, 1476, 1480, 1489, 1490, 1492, 1498, 1503, 1506, 1518, 1523, 1548, 1731, 2907, 3014, 3016, 3029, 3037, 3042, 3048, 3056, 3078, 3084, 3089, 3101, 3102, 3108, 3112, 3126, 3137, 3151, 3532, 3651
Zero-point energy: 785.4 kJ/mol
Entropy at 298.15 K (vibrations below 60 cm^-1 counted as 60): 499.4 J/(mol K)
Rotational constants (GHz): 1.027, 0.607, 0.450

33
C10H20N2O
C -0.767 -1.916 0.004
H -1.475 -2.113 0.811
H 1.252 1.899 -3.433
N -0.425 1.296 -1.604
H -3.026 -0.325 -0.246
N -0.598 0.407 0.663
H 0.902 -0.657 -0.390
C 0.166 -1.387 2.921
H -0.001 1.161 0.980
C 1.010 -1.159 1.673
H 1.526 -2.093 1.428
C -1.537 -1.508 -1.247
C -1.307 0.885 -0.504
C 1.320 2.640 -2.639
H 2.666 0.102 1.042
H 1.631 0.843 2.263
H 2.753 -0.424 2.726
H 2.352 2.731 -2.311
C -2.261 -0.185 -1.010
H -0.422 0.779 -2.463
H -0.199 -2.832 -0.175
H -2.255 -2.278 -1.530
H -2.758 0.164 -1.917
H -0.838 -1.415 -2.084
C 0.462 2.307 -1.443
H 0.809 -1.629 3.768
C 0.182 -0.805 0.433
H -0.402 -0.491 3.168
H 1.007 3.607 -3.028
H -1.857 1.774 -0.196
C 2.075 -0.098 1.937
H -0.538 -2.208 2.796
O 0.553 2.926 -0.393

**COOc1ccc(SC)cc1, C8H10O2S**

Vibrational wavenumbers, cm⁻¹: 18, 42, 60, 87, 163, 187, 197, 246, 310, 338, 377, 420, 445, 517, 532, 636, 670, 723, 728, 823, 832, 844, 900, 962, 974, 982, 994, 1028, 1040, 1116, 1124, 1176, 1184, 1211, 1245, 1307, 1324, 1352, 1429, 1455, 1473, 1478, 1490, 1517, 1521, 1624, 1637, 3034, 3046, 3119, 3141, 3146, 3146, 3192, 3194, 3209, 3240
Zero-point energy: 431.9 kJ/mol
Entropy at 298.15 K (vibrations below 60 cm^-1 counted as 60): 449.7 J/(mol K)
Rotational constants (GHz): 3.035, 0.419, 0.399

21
C8H10O2S
H -2.453 2.631 2.892
C 1.092 -1.152 -0.363
H -2.298 0.869 2.626
H -2.125 -0.090 -0.039
C -2.759 1.791 2.272
H 1.317 -2.027 -3.133
H 2.818 0.014 0.152
H 2.831 -1.189 -2.709
C -0.299 -1.174 -0.401
C 1.738 -0.005 0.106
O -2.433 2.029 0.912
C 1.008 1.097 0.518
C -0.384 1.054 0.463
H -0.803 -2.061 -0.759
O -1.004 2.205 0.883
C 2.274 -2.118 -2.625
C -1.049 -0.074 0.006
S 2.029 -2.559 -0.889
H -3.842 1.694 2.279
H 1.497 1.988 0.886
H 2.847 -2.925 -3.077

**O=[N+]([O-])c1ccc2nc(CO)ncc2c1, C9H7N3O3**

Vibrational wavenumbers, cm⁻¹: 46, 52, 91, 144, 164, 180, 212, 321, 327, 367, 375, 419, 485, 486, 522, 532, 539, 606, 659, 667, 749, 757, 797, 815, 870, 874, 921, 957, 978, 979, 1004, 1042, 1106, 1116, 1140, 1201, 1258, 1259, 1268, 1303, 1341, 1377, 1394, 1410, 1428, 1461, 1494, 1507, 1529, 1592, 1619, 1647, 1673, 3025, 3057, 3156, 3214, 3218, 3237, 3740
Zero-point energy: 417.0 kJ/mol
Entropy at 298.15 K (vibrations below 60 cm^-1 counted as 60): 453.2 J/(mol K)
Rotational constants (GHz): 1.961, 0.300, 0.261

22
C9H7N3O3
O 0.479 -4.736 0.778
C 0.799 -0.189 -0.286
H 2.360 -1.671 -0.616
C -0.316 2.244 -0.327
H -1.244 -3.149 1.140
N -1.052 1.282 0.166
H -2.251 -0.859 1.080
C -0.506 0.033 0.196
C -1.252 -1.047 0.716
N 0.954 2.138 -0.819
H -2.427 2.765 0.418
O 2.303 -4.002 -0.133
O -2.217 3.664 0.136
C -0.909 3.622 -0.362
H -0.881 3.972 -1.398
C 0.604 -2.497 0.261
H 2.493 0.838 -1.176
C -0.703 -2.303 0.749
C 1.485 0.945 -0.792
C 1.362 -1.480 -0.252
N 1.174 -3.850 0.305
H -0.254 4.281 0.215

**C#Cc1cc([C@H](O)[C@H]2CC[C@H]3CCCC[C@H]32)ccc1C, C19H24O**

Vibrational wavenumbers, cm⁻¹: 20, 34, 47, 82, 110, 119, 129, 133, 151, 170, 185, 202, 260, 275, 296, 309, 313, 342, 365, 372, 391, 427, 457, 464, 482, 550, 580, 591, 607, 622, 634, 651, 659, 697, 737, 756, 779, 799, 814, 839, 844, 857, 872, 908, 914, 917, 926, 955, 983, 986, 1014, 1020, 1024, 1046, 1063, 1064, 1064, 1087, 1111, 1124, 1131, 1139, 1164, 1172, 1198, 1217, 1230, 1239, 1245, 1265, 1280, 1282, 1291, 1299, 1309, 1314, 1317, 1324, 1350, 1356, 1358, 1372, 1377, 1388, 1396, 1402, 1409, 1418, 1421, 1446, 1485, 1488, 1488, 1493, 1498, 1499, 1507, 1522, 1532, 1614, 1656, 2160, 2983, 3004, 3010, 3011, 3019, 3026, 3028, 3040, 3040, 3053, 3060, 3068, 3072, 3077, 3088, 3093, 3105, 3118, 3132, 3174, 3176, 3199, 3459, 3830
Zero-point energy: 1011.7 kJ/mol
Entropy at 298.15 K (vibrations below 60 cm^-1 counted as 60): 580.6 J/(mol K)
Rotational constants (GHz): 0.846, 0.150, 0.146

44
C19H24O
C 3.337 -3.842 0.742
C 2.386 -3.219 -0.127
H -2.847 0.449 1.451
C 1.363 -2.437 0.415
O -1.880 -1.054 -0.484
C -2.696 3.896 1.186
H -2.870 2.540 2.845
C -0.439 2.838 0.691
H 4.547 -3.890 -1.804
C -0.252 1.227 -1.156
H -2.115 -1.984 -0.506
C -0.972 1.474 1.158
H 1.311 -2.318 1.490
H -0.689 1.289 2.200
H 3.511 -4.239 -3.195
C -1.179 4.037 1.274
H 4.855 -4.833 2.107
H -4.234 2.482 1.740
C 0.420 -1.821 -0.399
H 0.289 3.361 -1.299
H -0.780 -1.249 1.257
H -1.434 3.056 -1.228
H -3.173 4.733 1.698
H 1.578 -2.914 -3.393
H 0.826 0.521 0.567
H -1.074 0.832 -1.750
H -0.850 4.951 0.774
C -0.469 2.725 -0.843
H -0.224 -1.537 -2.423
C 0.506 -2.004 -1.777
C 1.523 -2.782 -2.320
C 3.564 -4.248 -2.109
H 0.667 1.051 -1.713
H 3.482 -5.279 -1.766
C -0.645 -0.939 0.214
C 2.477 -3.401 -1.517
H -2.799 1.420 0.005
H 0.610 2.899 0.996
C -0.212 0.527 0.218
H -0.904 4.141 2.328
H -3.020 3.941 0.143
C -3.147 2.570 1.786
C -2.495 1.402 1.055
C 4.146 -4.371 1.466